**Calculated enthalpies of homolysis (gas phase, 298.15 K, from a machine-learned potential, ±0.5 kcal/mol)**

C=CCC=CC#N

| bond | radicals formed | enthalpy of homolysis (kcal/mol) |
| --- | --- | --- |
| C-C | [CH]=C (vinyl radical) + [CH2]C=CC#N | 83.6 |
| C-C | [CH2]C=C (allyl radical) + [CH]=CC#N | 89.9 |
| C-C | [CH]=CCC=C + [C]#N | 133.3 |
| C-H | [CH]=CCC=CC#N + [H] (hydrogen atom) | 111.3 |
| C-H | C=[C]CC=CC#N + [H] (hydrogen atom) | 108.7 |
| C-H | C=C[CH]C=CC#N + [H] (hydrogen atom) | 76.1 |
| C-H | C=CC[C]=CC#N + [H] (hydrogen atom) | 110.4 |
| C-H | C=CCC=[C]C#N + [H] (hydrogen atom) | 107.2 |

C=CCC=CC(N)=O

| bond | radicals formed | enthalpy of homolysis (kcal/mol) |
| --- | --- | --- |
| C-C | [CH]=C (vinyl radical) + [CH2]C=CC(N)=O | 84.2 |
| C-C | [CH2]C=C (allyl radical) + [CH]=CC(N)=O | 86.9 |
| C-C | [CH]=CCC=C + N[C]=O | 100.1 |
| C-N | C=CCC=C[C]=O + [NH2] (amino radical) | 97.8 |
| C-H | [CH]=CCC=CC(N)=O + [H] (hydrogen atom) | 111.3 |
| C-H | C=[C]CC=CC(N)=O + [H] (hydrogen atom) | 108.1 |
| C-H | C=C[CH]C=CC(N)=O + [H] (hydrogen atom) | 74.1 |
| C-H | C=CC[C]=CC(N)=O + [H] (hydrogen atom) | 108.6 |
| C-H | C=CCC=[C]C(N)=O + [H] (hydrogen atom) | 110.5 |
| N-H | C=CCC=CC([NH])=O + [H] (hydrogen atom) | 111.5 |

C=CCC=CC1CC1

| bond | radicals formed | enthalpy of homolysis (kcal/mol) |
| --- | --- | --- |
| C-C | [CH]=C (vinyl radical) + [CH2]C=CC1CC1 | 83.6 |
| C-C | [CH2]C=C (allyl radical) + [CH]=CC1CC1 | 85.4 |
| C-C | [CH]=CCC=C + [CH]1CC1 | 110.1 |
| C-H | [CH]=CCC=CC1CC1 + [H] (hydrogen atom) | 111.2 |
| C-H | C=[C]CC=CC1CC1 + [H] (hydrogen atom) | 108.4 |
| C-H | C=C[CH]C=CC1CC1 + [H] (hydrogen atom) | 75.4 |
| C-H | C=CC[C]=CC1CC1 + [H] (hydrogen atom) | 109.1 |
| C-H | C=CCC=[C]C1CC1 + [H] (hydrogen atom) | 107.5 |
| C-H | C=CCC=C[C]1CC1 + [H] (hydrogen atom) | 94.9 |
| C-H | C=CCC=CC1[CH]C1 + [H] (hydrogen atom) | 108.1 |

C=CCC=CCC

| bond | radicals formed | enthalpy of homolysis (kcal/mol) |
| --- | --- | --- |
| C-C | [CH]=C (vinyl radical) + [CH2]C=CCC | 85.7 |
| C-C | [CH2]C=C (allyl radical) + [CH]=CCC | 86.5 |
| C-C | [CH]=CCC=C + [CH2]C (ethyl radical) | 100.4 |
| C-C | [CH2]C=CCC=C + [CH3] (methyl radical) | 75.0 |
| C-H | [CH]=CCC=CCC + [H] (hydrogen atom) | 111.2 |
| C-H | C=[C]CC=CCC + [H] (hydrogen atom) | 107.9 |
| C-H | C=C[CH]C=CCC + [H] (hydrogen atom) | 75.2 |
| C-H | C=CC[C]=CCC + [H] (hydrogen atom) | 108.6 |
| C-H | C=CCC=[C]CC + [H] (hydrogen atom) | 108.5 |
| C-H | C=CCC=C[CH]C + [H] (hydrogen atom) | 84.9 |
| C-H | [CH2]CC=CCC=C + [H] (hydrogen atom) | 101.6 |

C=CCC=CCC(=O)O

| bond | radicals formed | enthalpy of homolysis (kcal/mol) |
| --- | --- | --- |
| C-C | [CH]=C (vinyl radical) + [CH2]C=CCC(=O)O | 85.9 |
| C-C | [CH2]C=C (allyl radical) + [CH]=CCC(=O)O | 86.6 |
| C-C | [CH]=CCC=C + [CH2]C(=O)O | 97.1 |
| C-C | [CH2]C=CCC=C + O=[C]O | 77.8 |
| C-O | C=CCC=CC[C]=O + [OH] (hydroxyl radical) | 109.1 |
| C-H | [CH]=CCC=CCC(=O)O + [H] (hydrogen atom) | 111.2 |
| C-H | C=[C]CC=CCC(=O)O + [H] (hydrogen atom) | 108.2 |
| C-H | C=C[CH]C=CCC(=O)O + [H] (hydrogen atom) | 75.5 |
| C-H | C=CC[C]=CCC(=O)O + [H] (hydrogen atom) | 108.7 |
| C-H | C=CCC=[C]CC(=O)O + [H] (hydrogen atom) | 110.3 |
| C-H | C=CCC=C[CH]C(=O)O + [H] (hydrogen atom) | 80.9 |
| O-H | C=CCC=CCC([O])=O + [H] (hydrogen atom) | 109.6 |

C=CCC=CCCO

| bond | radicals formed | enthalpy of homolysis (kcal/mol) |
| --- | --- | --- |
| C-C | [CH]=C (vinyl radical) + [CH2]C=CCCO | 86.1 |
| C-C | [CH2]C=C (allyl radical) + [CH]=CCCO | 86.6 |
| C-C | [CH]=CCC=C + [CH2]CO | 102.5 |
| C-C | [CH2]C=CCC=C + [CH2]O | 73.2 |
| C-O | [CH2]CC=CCC=C + [OH] (hydroxyl radical) | 95.6 |
| C-H | [CH]=CCC=CCCO + [H] (hydrogen atom) | 111.3 |
| C-H | C=[C]CC=CCCO + [H] (hydrogen atom) | 107.9 |
| C-H | C=C[CH]C=CCCO + [H] (hydrogen atom) | 76.9 |
| C-H | C=CC[C]=CCCO + [H] (hydrogen atom) | 108.6 |
| C-H | C=CCC=[C]CCO + [H] (hydrogen atom) | 108.1 |
| C-H | C=CCC=C[CH]CO + [H] (hydrogen atom) | 87.9 |
| C-H | C=CCC=CC[CH]O + [H] (hydrogen atom) | 94.9 |
| O-H | C=CCC=CCC[O] + [H] (hydrogen atom) | 106.1 |